Conformers (calculated, gas phase, atoms numbered as in the SMILES, hydrogens last, ±0.4 kJ/mol)

**C#CCCC(=N)Oc1ccccc1**

conformer	shape	energy above the lowest (kJ/mol)
1	C2-C3-C4-C5 -60°; C3-C4-C5-N6 122°; C4-C5-O7-C8 172°; C5-O7-C8-C9 -73°	0.0
2	C2-C3-C4-C5 179°; C3-C4-C5-N6 -118°; C4-C5-O7-C8 -177°; C5-O7-C8-C9 -105°	2.1

**C#CCCC(=N)S(C)(=O)=O**

conformer	shape	energy above the lowest (kJ/mol)
1	C2-C3-C4-C5 -64°; C3-C4-C5-N6 85°; C4-C5-S7-C8 174°	0.0
2	C2-C3-C4-C5 -180°; C3-C4-C5-N6 87°; C4-C5-S7-C8 -71°; hydrogen bond N6-H···O10 2.23 Å	3.4
3	C2-C3-C4-C5 -58°; C3-C4-C5-N6 129°; C4-C5-S7-C8 88°; hydrogen bond N6-H···O9 2.26 Å	3.5
4	C2-C3-C4-C5 -176°; C3-C4-C5-N6 91°; C4-C5-S7-C8 177°	5.2

**C=C(C)C(=N)CB(O)O**

conformer	shape	energy above the lowest (kJ/mol)
1	C1-C2-C4-N5 -180°; C2-C4-C6-B7 180°; C4-C6-B7-O8 -179°; C6-B7-O8-H18 -180°; C6-B7-O9-H19 -1°; hydrogen bond O9-H···N5 1.83 Å	0.0
2	C1-C2-C4-N5 -173°; C2-C4-C6-B7 -80°; C4-C6-B7-O8 -31°; C6-B7-O8-H18 4°; C6-B7-O9-H19 178°	17.1
3	C1-C2-C4-N5 172°; C2-C4-C6-B7 85°; C4-C6-B7-O8 -158°; C6-B7-O8-H18 2°; C6-B7-O9-H19 -4°	28.1
4	C1-C2-C4-N5 176°; C2-C4-C6-B7 -75°; C4-C6-B7-O8 32°; C6-B7-O8-H18 1°; C6-B7-O9-H19 2°	28.6
5	C1-C2-C4-N5 179°; C2-C4-C6-B7 71°; C4-C6-B7-O8 48°; C6-B7-O8-H18 -180°; C6-B7-O9-H19 -178°	34.2

**C=C(C)C(=N)CC1CCC1**

conformer	shape	energy above the lowest (kJ/mol)
1	C1-C2-C4-N5 -179°; C2-C4-C6-C7 178°; C4-C6-C7-C8 -71°	0.0
2	C1-C2-C4-N5 179°; C2-C4-C6-C7 -177°; C4-C6-C7-C8 171°	2.3
3	C1-C2-C4-N5 -176°; C2-C4-C6-C7 77°; C4-C6-C7-C8 62°	3.1
4	C1-C2-C4-N5 176°; C2-C4-C6-C7 -77°; C4-C6-C7-C8 -71°	3.5
5	C1-C2-C4-N5 -178°; C2-C4-C6-C7 -92°; C4-C6-C7-C8 51°	4.5

**C=C(C)C(=N)CN(C)C**

conformer	shape	energy above the lowest (kJ/mol)
1	C1-C2-C4-N5 -175°; C2-C4-C6-N7 168°; C4-C6-N7-C8 -79°; hydrogen bond N5-H···N7 2.21 Å	0.0
2	C1-C2-C4-N5 180°; C2-C4-C6-N7 65°; C4-C6-N7-C8 62°	7.8
3	C1-C2-C4-N5 41°; C2-C4-C6-N7 52°; C4-C6-N7-C8 -171°	11.0
4	C1-C2-C4-N5 32°; C2-C4-C6-N7 165°; C4-C6-N7-C8 160°; hydrogen bond N5-H···N7 2.24 Å	13.2
5	C1-C2-C4-N5 175°; C2-C4-C6-N7 -95°; C4-C6-N7-C8 66°	17.4

**C=C(C)C(=N)COC**

conformer	shape	energy above the lowest (kJ/mol)
1	C1-C2-C4-N5 -180°; C2-C4-C6-O7 180°; C4-C6-O7-C8 180°; hydrogen bond N5-H···O7 2.11 Å	0.0
2	C1-C2-C4-N5 -177°; C2-C4-C6-O7 172°; C4-C6-O7-C8 -84°; hydrogen bond N5-H···O7 2.18 Å	2.1
3	C1-C2-C4-N5 -179°; C2-C4-C6-O7 60°; C4-C6-O7-C8 63°	9.4
4	C1-C2-C4-N5 -26°; C2-C4-C6-O7 -178°; C4-C6-O7-C8 179°; hydrogen bond N5-H···O7 2.12 Å	13.2
5	C1-C2-C4-N5 -176°; C2-C4-C6-O7 62°; C4-C6-O7-C8 176°	13.3